Conformers of OCC/C=C(\CO)C1CC1, calculated (gas phase, atoms numbered as in the SMILES, hydrogens last, ±0.1 kcal/mol):

conformer  shape                                                                                                                      relative energy (kcal/mol)
1          H11-O1-C2-C3 -69°; O1-C2-C3-C4 57°; C2-C3-C4-C5 -99°; C4-C5-C6-O7 88°; C5-C6-O7-H19 -65°; hydrogen bond O7-H···O1 2.04 Å   0.00
2          H11-O1-C2-C3 -179°; O1-C2-C3-C4 -66°; C2-C3-C4-C5 95°; C4-C5-C6-O7 -8°; C5-C6-O7-H19 -55°; hydrogen bond O7-H···O1 1.90 Å  1.69
3          H11-O1-C2-C3 56°; O1-C2-C3-C4 -63°; C2-C3-C4-C5 104°; C4-C5-C6-O7 101°; C5-C6-O7-H19 -57°                                  2.83
4          H11-O1-C2-C3 180°; O1-C2-C3-C4 175°; C2-C3-C4-C5 101°; C4-C5-C6-O7 111°; C5-C6-O7-H19 -58°                                 3.45
5          H11-O1-C2-C3 175°; O1-C2-C3-C4 -68°; C2-C3-C4-C5 97°; C4-C5-C6-O7 114°; C5-C6-O7-H19 -58°                                  3.46